Isomers (calculated, isolated molecules, 298.15 K)

**C11H17F3 (±0.2 kcal/mol)**

isomer: ΔH relative to the lowest isomer listed (kcal/mol)
C[C@@H]1CC[C@@H](C(F)(F)F)[C@H](C2CC2)C1: 0.0
C[C@@H]1CC[C@H](C(F)(F)F)[C@H](C2CC2)C1: 2.1
C[C@@H]1CC[C@H](C(F)(F)F)[C@@H](C2CC2)C1: 1.5
C[C@@H]1CC[C@@H](C(F)(F)F)[C@@H](C2CC2)C1: 0.7

**C9H18N2O2S (±0.2 kcal/mol)**

CS(=O)(=O)[C@@]12CCNC[C@H]1CCNC2: 2.5
CS(=O)(=O)[C@@]12CCNC[C@@H]1CCNC2: 0.0

**C14H19N (±0.7 kcal/mol)**

c1ccc(C2CCN(C3CC3)CC2)cc1: 10.0
C=CC1CCN(Cc2ccccc2)CC1: 4.9
c1ccc(CN2CC[C@@H](C3CC3)C2)cc1: 15.9
c1ccc(N2CCC(C3CC3)CC2)cc1: 10.0
C=CN1CCC(Cc2ccccc2)CC1: 0.0
c1ccc(C[C@@H]2CCN(C3CC3)C2)cc1: 14.7

**C14H21NO4Si (±0.9 kcal/mol)**

CC(=O)C[Si](C)(C)[C@@H](O)COC(=O)c1ccncc1C: 0.0
C[Si](C)(C)[C@@]1(OCOC(=O)c2ccccc2)CCON1: 43.4

**C6H11O2P (±0.4 kcal/mol)**

CC(=O)CC(=O)P(C)C: 7.8
C=C(C)C[P@@H]C(=O)OC: 20.1
O=C(O)C[P@@H]C1CCC1: 14.5
CP(C)C/C=C/C(=O)O: 0.0
CP(C)/C=C/OCC=O: 34.2
CC(=O)[C@@H]1O[C@H]1P(C)C: 32.9
CC(=O)/C=C(\O)P(C)C: 5.6
CP(C)C(=O)CCC=O: 12.4

**C14H25NO (±0.3 kcal/mol)**

OC[C@@]12CCCC[C@H]3CNC[C@]31CCCC2: 0.0
OC[C@@]12CCCC[C@H]3CNC[C@@]31CCCC2: 15.8
OC[C@@]12CCCC[C@@H]3CNC[C@]31CCCC2: 2.0
OC[C@@]12CCCC[C@@H]3CNC[C@@]31CCCC2: 3.2

**C6H15OPS (±0.4 kcal/mol)**

CSC[C@@H](CO)P(C)C: 39.9
CSCCCP(C)(C)=O: 0.0

**C7H10F3NO3 (±0.2 kcal/mol)**

CN(/C=C/CC(=O)O)COC(F)(F)F: 0.0
CN(/C=C\CC(=O)O)COC(F)(F)F: 3.3